Geometry and vibrations, computed (isolated molecules, Å, at the energy minimum)

CCO[C@@H]1CCCC[C@@H](C)[C@@H]1CCn1ccc(S(C)(=O)=O)n1, C16H28N2O3S

Frequencies (harmonic, cm-1): 21, 29, 39, 43, 62, 68, 98, 114, 122, 129, 150, 171, 195, 216, 217, 231, 251, 260, 288, 295, 301, 308, 333, 335, 360, 362, 386, 404, 416, 449, 453, 480, 509, 520, 555, 566, 645, 658, 695, 711, 767, 781, 787, 804, 822, 835, 848, 879, 895, 900, 918, 941, 956, 967, 978, 979, 1002, 1008, 1021, 1035, 1045, 1063, 1070, 1085, 1089, 1128, 1134, 1138, 1152, 1165, 1177, 1184, 1190, 1199, 1208, 1220, 1237, 1267, 1295, 1302, 1312, 1322, 1328, 1349, 1351, 1354, 1361, 1370, 1376, 1389, 1389, 1394, 1400, 1403, 1407, 1409, 1412, 1415, 1418, 1420, 1446, 1457, 1464, 1477, 1482, 1491, 1492, 1495, 1500, 1504, 1505, 1508, 1509, 1512, 1537, 1538, 2971, 2981, 2990, 3008, 3010, 3014, 3025, 3026, 3047, 3052, 3052, 3058, 3061, 3064, 3065, 3069, 3076, 3094, 3102, 3112, 3114, 3126, 3134, 3159, 3169, 3179, 3261, 3290
Zero-point energy: 11.886 eV
Entropy at 298.15 K (vibrations below 60 cm^-1 counted as 60): 658.1 J/(mol K)
Rotational constants (GHz): 0.432, 0.162, 0.154

50
CCO[C@@H]1CCCC[C@@H](C)[C@@H]1CCn1ccc(S(C)(=O)=O)n1 C16H28N2O3S
C 0.2342 -2.6500 -0.0340
H 0.2837 2.0441 0.3557
H -0.9495 -0.9036 -0.2939
C 2.6087 0.5255 3.0391
H 1.0139 0.4203 -0.9250
C -1.4470 1.9496 -4.5808
H 0.2168 -1.8726 -2.0279
H -3.4128 1.2681 0.8442
H -1.3245 1.7302 -5.6391
H 4.1158 2.0523 3.0320
H 0.0265 1.1814 2.7144
H 3.3134 -0.3144 3.0444
H -0.4893 2.1655 -4.1160
C 3.2457 1.7651 3.6188
H 1.7423 0.2262 3.6409
C 1.6668 -0.3138 1.0265
N -1.1557 1.3001 -1.4807
O -3.4341 0.2777 -4.3267
N -1.5947 1.4680 -0.2304
O -1.1149 -0.5497 -3.9991
H -2.1539 2.7604 -4.4326
C -0.5902 -1.4916 0.5535
C 0.2176 -0.5784 1.4988
S -2.0974 0.4817 -3.8537
H 1.2770 -3.2476 -1.8118
H 3.5597 1.5850 4.6460
C -0.5108 0.7186 1.8867
H 2.7278 0.5729 -0.5675
C 1.8647 -0.0872 -0.4708
C -2.2314 0.9014 -2.1583
H -1.5000 0.4697 2.2755
H -2.4197 -2.6436 0.5963
H 2.2673 -1.1909 1.3001
C 0.9456 -2.3176 -1.3449
H -4.3655 0.5269 -1.6446
C 2.1445 -1.3869 -1.2203
H 0.3032 -1.1401 2.4379
O 2.2264 0.8090 1.7085
H -0.4525 -3.4754 -0.2330
H -1.4834 -2.7262 2.0895
C -1.8048 -2.0629 1.2832
H 0.9439 -3.0254 0.7117
H 2.5394 2.5936 3.6133
H -1.0301 2.7203 1.3149
C -3.3737 0.8147 -1.3499
H 2.9634 -1.9098 -0.7151
H -2.4393 -1.2912 1.7171
C -2.9124 1.1850 -0.1048
H 2.5011 -1.1472 -2.2235
C -0.6619 1.8128 0.8354

CCO[C@@H]1CCCC[C@H](C)[C@@H]1CCn1ccc(S(C)(=O)=O)n1, C16H28N2O3S

Frequencies (harmonic, cm-1): 16, 23, 25, 45, 49, 72, 85, 105, 116, 125, 146, 172, 180, 199, 218, 227, 254, 256, 271, 292, 298, 305, 327, 346, 369, 374, 387, 400, 419, 452, 460, 498, 508, 534, 567, 624, 653, 678, 695, 698, 716, 779, 787, 798, 825, 837, 866, 877, 880, 904, 942, 953, 961, 968, 979, 981, 996, 1003, 1014, 1022, 1044, 1068, 1076, 1085, 1098, 1104, 1132, 1138, 1156, 1163, 1173, 1188, 1194, 1208, 1221, 1228, 1235, 1250, 1288, 1296, 1306, 1331, 1347, 1350, 1353, 1360, 1368, 1375, 1378, 1383, 1388, 1395, 1396, 1402, 1404, 1408, 1412, 1416, 1425, 1434, 1443, 1458, 1464, 1482, 1485, 1486, 1492, 1494, 1495, 1500, 1504, 1508, 1512, 1518, 1533, 1536, 2938, 2982, 3018, 3020, 3023, 3023, 3025, 3029, 3029, 3034, 3037, 3046, 3061, 3062, 3067, 3070, 3073, 3074, 3087, 3097, 3127, 3130, 3131, 3144, 3168, 3179, 3261, 3290
Zero-point energy: 11.882 eV
Entropy at 298.15 K (vibrations below 60 cm^-1 counted as 60): 661.7 J/(mol K)
Rotational constants (GHz): 0.471, 0.148, 0.134

50
CCO[C@@H]1CCCC[C@H](C)[C@@H]1CCn1ccc(S(C)(=O)=O)n1 C16H28N2O3S
N -0.0563 1.2913 -2.5183
H -3.0402 0.8248 -5.4502
H -1.3456 0.3784 3.2701
C -0.5627 -2.2322 0.1295
C 0.7197 3.2589 -1.7913
H -1.6195 1.0004 1.6636
H 2.1492 0.2685 -1.9782
H 2.1609 -2.2395 0.7933
H 1.4437 3.9074 -1.3300
H -3.0722 -0.8872 2.1078
C -2.0996 1.1346 -5.0002
H 1.9144 -2.0923 5.4715
O -3.2107 3.0627 -3.6411
H -0.0410 -1.1115 4.3019
C -1.2160 0.1440 2.2109
O -3.1046 0.7899 -2.6407
C 0.2789 0.0904 1.8926
H -1.6134 1.8948 -5.6042
H -1.4502 0.2797 -4.8343
H -1.0584 4.4393 -2.3942
C -1.9164 -1.5930 0.4356
H -2.6931 -2.3445 0.2823
H 0.3695 -1.0604 -1.3714
N 0.9635 1.9349 -1.9427
H -0.2301 -2.7777 1.0161
H -1.7233 -1.9171 2.5397
H -0.2534 0.6568 -0.0590
H 1.3279 0.0069 4.2417
C -0.5287 3.5080 -2.3203
C 1.8482 0.8764 0.0945
H -0.6844 -2.9746 -0.6628
C 0.9683 -0.9725 3.9017
H -2.1362 -0.7854 -0.2693
S -2.5165 1.8265 -3.4335
H 2.7080 -1.5275 -0.7276
H 2.9794 1.7607 -1.5257
H 1.5126 -3.0421 4.0356
H 0.7129 1.0127 2.3087
H 1.8000 1.8318 0.6238
O 0.9517 -1.0086 2.4893
C 1.8780 -2.0773 4.3830
C 0.5611 -1.2898 -0.3189
H 2.8871 -1.9335 4.0016
C 1.8845 -2.0521 -0.2422
H 2.7222 0.3478 0.4786
C 2.0717 1.1752 -1.3845
C -2.0266 -1.1011 1.8771
H 1.7762 -3.0135 -0.7466
C -0.9586 2.2435 -2.7489
C 0.5680 0.0869 0.3853

CCO[C@@H]1CCCC[C@H](C)[C@H]1CCn1ccc(S(C)(=O)=O)n1, C16H28N2O3S

Frequencies (harmonic, cm-1): 9, 19, 27, 36, 49, 62, 77, 96, 120, 130, 143, 169, 190, 206, 216, 238, 254, 265, 285, 292, 306, 308, 314, 334, 348, 370, 374, 420, 430, 448, 472, 493, 509, 541, 564, 568, 632, 644, 687, 700, 780, 787, 793, 808, 826, 843, 861, 876, 879, 907, 924, 938, 956, 966, 973, 979, 1003, 1009, 1022, 1025, 1039, 1065, 1067, 1077, 1090, 1122, 1128, 1138, 1149, 1166, 1172, 1179, 1186, 1201, 1208, 1230, 1242, 1266, 1276, 1295, 1314, 1319, 1328, 1331, 1350, 1354, 1364, 1371, 1377, 1378, 1386, 1392, 1394, 1401, 1404, 1408, 1409, 1421, 1427, 1439, 1447, 1457, 1464, 1483, 1486, 1487, 1489, 1492, 1495, 1498, 1503, 1507, 1512, 1517, 1535, 1537, 2990, 3004, 3007, 3011, 3019, 3020, 3031, 3034, 3046, 3054, 3055, 3057, 3061, 3061, 3062, 3071, 3074, 3079, 3098, 3104, 3127, 3128, 3130, 3136, 3168, 3179, 3261, 3290
Zero-point energy: 11.880 eV
Entropy at 298.15 K (vibrations below 60 cm^-1 counted as 60): 663.2 J/(mol K)
Rotational constants (GHz): 0.428, 0.164, 0.144

50
CCO[C@@H]1CCCC[C@H](C)[C@H]1CCn1ccc(S(C)(=O)=O)n1 C16H28N2O3S
H 2.0288 3.5330 1.4931
H 0.6935 -2.5272 -3.1954
C 1.4364 -1.1006 2.9264
H 1.7760 -1.4958 0.8374
C 2.6453 1.1185 2.4801
H 2.1198 -0.3262 -2.2974
O -1.9734 -3.2530 -3.8160
C -0.0870 2.0082 -0.1668
H -0.0239 3.0770 0.0403
H -2.5706 -0.9507 -5.2774
N 0.1763 0.5072 -2.1547
C -0.9876 -1.1201 -2.8087
H 0.1761 1.6353 1.8930
C -2.1395 -1.1342 1.1728
H -2.2433 -1.0927 0.0850
H 0.3390 -2.2512 1.4675
H -0.1468 -0.5140 -0.1041
H -3.8070 0.1543 1.5732
H -4.1424 -1.5574 -4.6731
C 0.0525 -0.2300 0.9320
C -3.2217 -1.0401 -4.4129
H 1.5363 1.9334 -1.6255
C 0.3405 -1.5649 -2.8749
H 2.2393 3.2114 -0.2214
N -1.0870 0.1359 -2.3728
C -3.4587 -0.8409 1.8436
H 1.5926 -2.0637 3.4149
H 3.4692 -0.8577 2.3122
H -1.7971 -2.1399 1.4374
H -3.3584 -0.8901 2.9265
O -3.2788 -2.0936 -2.0500
H 0.0073 2.5556 -2.2434
H 3.6432 1.5574 2.5577
H 0.6734 -0.5762 3.5078
C 2.5097 2.8668 0.7735
H 2.0157 1.6739 3.1836
H 2.6274 0.7609 0.3481
H 3.5868 2.9895 0.8813
C 0.9275 -1.3333 1.5100
S -2.4276 -2.0420 -3.2000
H -4.2053 -1.5674 1.5267
C 0.4558 1.8151 -1.5824
H -3.4332 -0.0714 -3.9694
C 0.5870 1.2178 0.9678
O -1.2015 -0.1577 1.6032
H -1.1489 1.7572 -0.1716
C 2.1153 1.4146 1.0655
H 3.1606 -0.3263 3.9508
C 2.7456 -0.3281 2.9403
C 1.0630 -0.4764 -2.4338

CCO[C@@H]1CCCC[C@@H](CCc2nncc3cc(NC)ccc23)N1, C19H28N4O

Frequencies (harmonic, cm-1): 16, 28, 39, 54, 58, 68, 87, 122, 124, 143, 158, 172, 185, 201, 221, 227, 258, 272, 284, 293, 315, 327, 336, 368, 378, 421, 432, 440, 447, 460, 480, 503, 514, 540, 549, 553, 585, 649, 654, 679, 695, 717, 731, 783, 794, 808, 826, 838, 850, 865, 869, 885, 902, 916, 935, 945, 958, 977, 979, 985, 1002, 1017, 1037, 1058, 1072, 1092, 1098, 1115, 1117, 1119, 1141, 1154, 1155, 1180, 1183, 1187, 1190, 1206, 1216, 1233, 1239, 1264, 1279, 1286, 1290, 1303, 1309, 1336, 1344, 1345, 1350, 1359, 1379, 1382, 1390, 1399, 1400, 1404, 1408, 1417, 1427, 1433, 1439, 1453, 1473, 1476, 1485, 1488, 1488, 1490, 1492, 1496, 1502, 1503, 1506, 1515, 1530, 1532, 1563, 1607, 1625, 1672, 2971, 3001, 3004, 3007, 3014, 3017, 3019, 3026, 3034, 3042, 3043, 3048, 3064, 3065, 3078, 3082, 3083, 3091, 3120, 3120, 3129, 3145, 3161, 3168, 3199, 3204, 3553, 3638
Zero-point energy: 12.378 eV
Entropy at 298.15 K (vibrations below 60 cm^-1 counted as 60): 658.0 J/(mol K)
Rotational constants (GHz): 0.378, 0.168, 0.143

52
CCO[C@@H]1CCCC[C@@H](CCc2nncc3cc(NC)ccc23)N1 C19H28N4O
H -2.5206 4.2628 -0.9442
C -0.2181 2.9526 -0.3183
H -0.9578 4.2569 1.1900
H 0.0081 2.1281 -2.1537
H 0.8134 -2.0669 -2.1392
H 3.4147 -4.4445 2.7628
C -1.5739 1.1405 -1.2731
C 2.4316 -2.8067 0.7690
C -1.7897 -1.3221 -1.9644
H 2.1272 0.1011 1.1771
H -3.6648 0.6388 -1.3696
H 5.0452 -3.7654 2.6025
H 1.4988 -2.9245 2.7045
H -3.2282 4.3593 0.6584
H 4.3325 -3.4079 0.4601
H -0.9523 -2.4908 3.0787
H 2.9011 1.6007 1.7061
H 0.3690 3.8129 -0.6602
C 0.9563 -2.2370 -1.0818
H 3.0328 -2.6381 -1.3004
H -3.1719 2.0196 -2.3568
C 2.1984 -2.5651 -0.6138
H -1.5124 0.3671 -3.2801
C -3.5226 2.4626 -0.2721
N -0.7345 2.3219 -1.4980
C -3.0422 1.5358 -1.3846
C 1.3674 -2.7317 1.6494
C -1.1971 0.0573 -2.2797
H -1.4575 2.5942 1.3682
C 1.8411 1.7558 -0.1546
C 2.6731 0.9816 0.8404
C -1.4623 -1.7597 -0.5645
H 3.7425 -2.7726 3.2453
C -2.6703 3.7072 -0.0162
H 1.6370 1.1298 -1.0319
H 3.6080 0.6545 0.3855
H -3.5793 1.8907 0.6590
C 3.9856 -3.5445 2.5157
H -2.8739 -1.3023 -2.0497
C -1.0496 -2.2955 2.0170
H -0.1066 -0.0211 -2.2978
H -1.3815 0.7502 -0.2677
N 3.7188 -3.0681 1.1784
C 0.0876 -2.3881 1.1712
C -1.3253 3.3933 0.6356
C -0.1370 -2.1257 -0.1882
H 2.3742 2.6506 -0.5011
N -2.4614 -1.7066 0.2905
H -4.5437 2.7731 -0.5037
O 0.6383 2.1282 0.4805
N -2.2528 -1.9934 1.6078
H -1.4158 -2.0489 -2.6884